## Enthalpies of isomers, calculated (isolated molecules, 298.15 K)

### C8H13NO (±0.8 kJ/mol)

isomer	relative enthalpy (kJ/mol)
C=CC(C=C)N/C=C/CO	0
C=CC(C=C)N/C=C\CO	1

### C8H13NO2 (±0.9 kJ/mol)

isomer	relative enthalpy (kJ/mol)
C=C/C=C(\CN)C(=O)COC	0
C=C/C=C(/CN)C(=O)COC	7

### C9H20N2 (±0.9 kJ/mol)

isomer	relative enthalpy (kJ/mol)
CN(C)C/C=N/CC(C)(C)C	0
CN(C)C/C=N\CC(C)(C)C	14

### C10H9F3N2O7S (±4 kJ/mol)

isomer	relative enthalpy (kJ/mol)
COC(=O)CCC(=O)N(c1c(O)sc(O)c1[N+](=O)[O-])C(F)(F)F	0
COC(=O)Oc1cc(C)c(C(F)(F)F)c([N+](=O)[O-])c1S(N)(=O)=O	50